Enthalpies of isomers (calculated, isolated molecules, 298.15 K)

C7H10Cl2OS (±0.9 kJ/mol):

isomer,enthalpy above the lowest of these (kJ/mol)
CS[C@]12C[C@H](Cl)[C@H](Cl)[C@H]1[C@H]2O,8.3
CS[C@]12C[C@H](Cl)[C@@H](Cl)[C@H]1[C@@H]2O,1.4
CS[C@]12C[C@H](Cl)[C@@H](Cl)[C@H]1[C@H]2O,0.0
CS[C@]12C[C@H](Cl)[C@H](Cl)[C@H]1[C@@H]2O,5.8

C6H8F3NO (±0.9 kJ/mol):

isomer,enthalpy above the lowest of these (kJ/mol)
NC(=O)[C@H]1CC[C@@H]1C(F)(F)F,0.0
NC(=O)[C@H]1CC[C@H]1C(F)(F)F,10.0

C3H9NOSi (±0.7 kJ/mol):

isomer,enthalpy above the lowest of these (kJ/mol)
OC[N@]1C[C@H]1[SiH3],0.0
OC[N@]1C[C@@H]1[SiH3],7.9

C12H15FN2O4S (±1.3 kJ/mol):

isomer,enthalpy above the lowest of these (kJ/mol)
C=C[C@H]1COOC[C@@H](S(=O)(=O)Nc2ccc(F)nc2)C1,0.0
C=C[C@H]1COOC[C@H](S(=O)(=O)Nc2ccc(F)nc2)C1,4.9

C13H17Cl2NO4 (±1.3 kJ/mol):

isomer,enthalpy above the lowest of these (kJ/mol)
C#C[C@]12OC[C@H](OCCl)[C@H]1[C@@](NO)(C(C)=O)CC[C@H]2Cl,0.0
C#C[C@]12OC[C@H](OCCl)[C@H]1[C@@](NO)(C(C)=O)CC[C@@H]2Cl,9.0
C#C[C@]12OC[C@@H](OCCl)[C@H]1[C@](NO)(C(C)=O)CC[C@@H]2Cl,17.6
C#C[C@]12OC[C@H](OCCl)[C@@H]1[C@](NO)(C(C)=O)CC[C@H]2Cl,31.4

C17H28N4O2S (±1.4 kJ/mol):

isomer,enthalpy above the lowest of these (kJ/mol)
CC[C@]12C[C@H](S(N)(=O)=O)C[C@H]1[C@@H]2N(C)[C@@H](C)NCc1ccccn1,7.3
CC[C@]12C[C@H](S(N)(=O)=O)C[C@H]1[C@H]2N(C)[C@H](C)NCc1ccccn1,0.0

C10H8N2O4 (±3 kJ/mol):

isomer,enthalpy above the lowest of these (kJ/mol)
COc1ccc(-c2cc([N+](=O)[O-])no2)cc1,38.1
COc1cc(-c2ccc([N+](=O)[O-])cc2)on1,0.0

C17H20N4O3 (±1.4 kJ/mol):

isomer,enthalpy above the lowest of these (kJ/mol)
CC(=O)[C@H]1CCC[C@H](NC(=O)c2cnnc3c(NO)cccc23)C1,5.2
CC(=O)[C@H]1CCC[C@@H](NC(=O)c2cnnc3c(NO)cccc23)C1,0.0